Calculated enthalpies of homolysis of N#CC1CCCCC1N (gas phase, 298.15 K, ±0.5 kcal/mol):

bond	radicals formed	enthalpy of homolysis (kcal/mol)
C-N	N#CC1[CH]CCCC1 + [NH2]	88.7
C-H	N#C[C]1CCCCC1N + [H]	91.5
C-H	N#CC1CCCC[C]1N + [H]	91.7
C-H	N#CC1C[CH]CCC1N + [H]	99.4
C-H	N#CC1CC[CH]CC1N + [H]	99.4
C-H	N#CC1CCC[CH]C1N + [H]	99.9
C-H	N#CC1[CH]CCCC1N + [H]	100.1
N-H	N#CC1CCCCC1[NH] + [H]	101.8
C-C	[C]#N + NC1[CH]CCCC1	122.1